Geometry, calculated (gas phase, Å, at the energy minimum):

20
C8H10OS
H -1.34 1.20 0.43
H 0.17 2.12 0.56
H -1.22 2.54 1.59
C -1.28 1.89 -2.91
O 0.92 0.00 -0.66
H 0.27 -1.95 -0.93
C 0.12 -0.92 -1.24
H -1.49 2.88 -3.22
H -1.36 -1.38 -2.61
C -0.79 -0.58 -2.16
C -0.68 1.73 1.11
C 0.63 -0.70 1.66
S -0.16 0.66 2.47
H -0.22 -2.13 2.96
C 0.46 -1.93 2.15
C 1.58 -0.44 0.53
H 2.27 0.36 0.78
C -1.04 0.75 -2.56
H 1.04 -2.76 1.76
H 2.14 -1.35 0.31
SMILES: C#C/C=C\OCC(=C)SC

19
C7H10OSi
H -1.16 -1.70 1.30
H -0.86 1.46 -1.10
C 1.18 -0.71 -2.71
H -2.84 0.37 -0.30
C -0.73 0.39 1.45
H 2.01 -0.43 0.60
H 2.91 -0.04 -1.60
H 0.19 0.56 3.35
C 1.91 -0.44 -1.52
Si -1.70 1.23 0.08
H -0.72 2.05 2.76
H -2.19 2.52 0.61
H 0.04 -1.11 -4.63
H 0.44 -1.34 1.98
C 1.43 -0.67 -0.29
C -0.40 1.04 2.57
C -0.30 -1.03 1.24
O 0.22 -1.23 -0.08
C 0.58 -0.92 -3.73
SMILES: C#C/C=C\OCC(=C)[SiH3]